Conformers, computed (gas phase, atoms numbered as in the SMILES, hydrogens last, ±0.1 kcal/mol)

C/N=C(\CN)C(C)=O

conformer: shape | ΔE (kcal/mol)
1: N2-C3-C4-N5 105°; C3-C4-N5-H14 -55°; N2-C3-C6-C7 4° | 0.00
2: N2-C3-C4-N5 -104°; C3-C4-N5-H14 -70°; N2-C3-C6-C7 -4° | 0.26
3: N2-C3-C4-N5 -95°; C3-C4-N5-H14 177°; N2-C3-C6-C7 -8° | 0.27
4: N2-C3-C4-N5 105°; C3-C4-N5-H14 -174°; N2-C3-C6-C7 3° | 0.35
5: N2-C3-C4-N5 -80°; C3-C4-N5-H14 -169°; N2-C3-C6-C7 8° | 1.44

C/N=C(/CN)C(N)=O

1: N2-C3-C4-N5 107°; C3-C4-N5-H14 174°; N2-C3-C6-N7 -139°; C3-C6-N7-H16 -177°; hydrogen bond N7-H···N5 2.07 Å | 0.00
2: N2-C3-C4-N5 -2°; C3-C4-N5-H14 -62°; N2-C3-C6-N7 -78°; C3-C6-N7-H16 179° | 3.02
3: N2-C3-C4-N5 -7°; C3-C4-N5-H14 137°; N2-C3-C6-N7 -69°; C3-C6-N7-H16 179°; hydrogen bond N5-H···N2 2.18 Å | 4.32

C/N=C(/CN)CC#N

1: N2-C3-C4-N5 -121°; C3-C4-N5-H14 -166°; N2-C3-C6-C7 -82° | 0.00
2: N2-C3-C4-N5 4°; C3-C4-N5-H14 -51°; N2-C3-C6-C7 -79° | 0.35
3: N2-C3-C4-N5 -121°; C3-C4-N5-H14 83°; N2-C3-C6-C7 -147° | 0.60

C/N=C(/CN)CC(=O)O

1: N2-C3-C4-N5 -145°; C3-C4-N5-H15 66°; N2-C3-C6-C7 -124°; C3-C6-C7-O8 108°; C6-C7-O9-H19 5°; hydrogen bond O9-H···N5 1.81 Å | 0.00
2: N2-C3-C4-N5 -7°; C3-C4-N5-H15 -68°; N2-C3-C6-C7 85°; C3-C6-C7-O8 -109°; C6-C7-O9-H19 -178° | 0.54
3: N2-C3-C4-N5 5°; C3-C4-N5-H15 -49°; N2-C3-C6-C7 -86°; C3-C6-C7-O8 -7°; C6-C7-O9-H19 179° | 0.66
4: N2-C3-C4-N5 -122°; C3-C4-N5-H15 76°; N2-C3-C6-C7 -90°; C3-C6-C7-O8 -13°; C6-C7-O9-H19 178° | 0.81

C/N=C(\CN)CC(=O)O

1: N2-C3-C4-N5 180°; C3-C4-N5-H15 -79°; N2-C3-C6-C7 -110°; C3-C6-C7-O8 -10°; C6-C7-O9-H19 180°; hydrogen bond N5-H···O8 2.29 Å | 0.00
2: N2-C3-C4-N5 98°; C3-C4-N5-H15 -71°; N2-C3-C6-C7 -8°; C3-C6-C7-O8 -173°; C6-C7-O9-H19 -2°; hydrogen bond O9-H···N2 1.70 Å | 0.56
3: N2-C3-C4-N5 69°; C3-C4-N5-H15 56°; N2-C3-C6-C7 -118°; C3-C6-C7-O8 0°; C6-C7-O9-H19 -179°; hydrogen bond N5-H···O8 2.29 Å | 0.99
4: N2-C3-C4-N5 -121°; C3-C4-N5-H15 56°; N2-C3-C6-C7 -20°; C3-C6-C7-O8 -162°; C6-C7-O9-H19 -7°; hydrogen bond O9-H···N2 1.70 Å | 1.20
5: N2-C3-C4-N5 -113°; C3-C4-N5-H15 -169°; N2-C3-C6-C7 -108°; C3-C6-C7-O8 -8°; C6-C7-O9-H19 180° | 1.84

C/N=C(/CN)CC(C)=O

1: N2-C3-C4-N5 -131°; C3-C4-N5-H15 70°; N2-C3-C6-C7 91°; C3-C6-C7-C8 149° | 0.00
2: N2-C3-C4-N5 131°; C3-C4-N5-H15 -70°; N2-C3-C6-C7 -93°; C3-C6-C7-C8 -146° | 0.01
3: N2-C3-C4-N5 0°; C3-C4-N5-H15 53°; N2-C3-C6-C7 -66°; C3-C6-C7-C8 -53° | 0.89
4: N2-C3-C4-N5 -5°; C3-C4-N5-H15 47°; N2-C3-C6-C7 86°; C3-C6-C7-C8 -170° | 1.00
5: N2-C3-C4-N5 -131°; C3-C4-N5-H15 -162°; N2-C3-C6-C7 -158°; C3-C6-C7-C8 -133° | 1.19